Heats of reaction (calculated, gas phase, 298.15 K, ±0.03 eV)

| reaction | type | heat of reaction (eV) |
| --- | --- | --- |
| CCc1ccc2cc(CC)oc2c1 + chlorine, ClCl → CCc1cc2ccc(C(C)Cl)cc2o1 + hydrogen chloride, Cl | chlorination of a saturated carbon | -1.316 |
| CCc1ccc2cc(CC)oc2c1 + chlorine, ClCl → CCc1cc2cc(Cl)c(CC)cc2o1 + hydrogen chloride, Cl | chlorination of the aromatic ring | -1.281 |
| CCc1ccc2cc(CC)oc2c1 + nitric acid, O[N+](=O)[O-] → CCc1ccc2c([N+](=O)[O-])c(CC)oc2c1 + water, O | nitration of the aromatic ring with nitric acid | -1.262 |
| CCc1ccc2cc(CC)oc2c1 + chlorine, ClCl → CCc1cc2ccc(CCCl)cc2o1 + hydrogen chloride, Cl | chlorination of a saturated carbon | -1.262 |
| CCc1ccc2cc(CC)oc2c1 + methane, C → ethane, CC + CCc1cc2ccc(C)cc2o1 | exchange of groups with methane | 0.116 |
| CCc1ccc2cc(CC)oc2c1 + nitric acid, O[N+](=O)[O-] → CCc1cc2cc([N+](=O)[O-])c(CC)cc2o1 + water, O | nitration of the aromatic ring with nitric acid | -1.258 |
| CCc1ccc2cc(CC)oc2c1 + chlorine, ClCl → CCc1cc(Cl)c2cc(CC)oc2c1 + hydrogen chloride, Cl | chlorination of the aromatic ring | -1.303 |